Computed geometry and vibrations (isolated molecules, Å, at the energy minimum)

COCNC(=O)NCC(=O)O, C5H10N2O4:

Vibrational wavenumbers, cm⁻¹: 36, 60, 83, 104, 137, 175, 206, 227, 272, 307, 357, 414, 446, 497, 568, 581, 636, 700, 773, 789, 870, 883, 916, 939, 1032, 1046, 1123, 1172, 1182, 1187, 1233, 1260, 1317, 1334, 1359, 1386, 1434, 1456, 1464, 1477, 1488, 1500, 1510, 1520, 1596, 1722, 1833, 3020, 3045, 3076, 3092, 3111, 3160, 3161, 3409, 3588, 3664
Zero-point energy: 107.1 kcal/mol
Entropy at 298.15 K (vibrations below 60 cm^-1 counted as 60): 447.3 J/(mol K)
Rotational constants (GHz): 1.864, 0.617, 0.544

21
COCNC(=O)NCC(=O)O
C 1.009 -2.272 1.477
O -0.013 -2.144 0.500
C 0.491 -1.922 -0.793
N 1.122 -0.639 -0.942
C 0.446 0.548 -0.914
O 0.958 1.595 -1.314
N -0.815 0.490 -0.416
C -1.651 1.674 -0.386
C -1.277 2.679 0.702
O -2.055 3.025 1.550
O -0.033 3.156 0.637
H 1.600 -1.359 1.554
H 0.516 -2.465 2.423
H 1.667 -3.109 1.232
H -0.374 -2.006 -1.449
H 1.230 -2.681 -1.059
H 2.066 -0.572 -1.277
H -1.051 -0.293 0.173
H -1.586 2.168 -1.356
H -2.677 1.369 -0.211
H 0.431 2.756 -0.130

COCNC(=O)NCCO, C5H12N2O3:

Vibrational wavenumbers, cm⁻¹: 28, 65, 76, 102, 119, 151, 204, 218, 257, 302, 303, 384, 405, 472, 508, 567, 606, 739, 778, 872, 931, 941, 992, 1090, 1099, 1111, 1126, 1172, 1185, 1189, 1209, 1236, 1262, 1276, 1312, 1348, 1395, 1429, 1462, 1480, 1495, 1498, 1509, 1514, 1519, 1522, 1564, 1762, 3022, 3025, 3033, 3070, 3075, 3088, 3128, 3138, 3145, 3612, 3628, 3868
Zero-point energy: 118.1 kcal/mol
Entropy at 298.15 K (vibrations below 60 cm^-1 counted as 60): 450.4 J/(mol K)
Rotational constants (GHz): 3.211, 0.530, 0.513

22
COCNC(=O)NCCO
C -0.470 -3.248 -0.277
O 0.661 -3.277 0.575
C 1.602 -2.277 0.276
N 1.174 -0.947 0.612
C 0.564 -0.140 -0.327
O 0.517 -0.416 -1.512
N 0.007 0.999 0.197
C -0.420 2.043 -0.712
C -1.261 3.040 0.043
O -0.454 3.551 1.100
H -1.064 -2.345 -0.125
H -0.170 -3.291 -1.325
H -1.070 -4.118 -0.027
H 1.847 -2.270 -0.787
H 2.480 -2.526 0.866
H 0.951 -0.781 1.578
H 0.378 1.337 1.070
H -1.000 1.589 -1.511
H 0.434 2.553 -1.166
H -2.149 2.546 0.445
H -1.572 3.841 -0.631
H -0.986 4.138 1.638